Computed conformers of C[Si](C)(C)C/C(O)=C/Oc1ccccc1 (isolated molecules, atoms numbered as in the SMILES, hydrogens last, from a machine-learned potential, ±0.4 kJ/mol):

| conformer | shape | ΔE (kJ/mol) |
| --- | --- | --- |
| 1 | C1-Si2-C5-C6 45°; Si2-C5-C6-O7 63°; C5-C6-O7-H27 179°; C6-C8-O9-C10 -126°; C8-O9-C10-C11 -164° | 0.00 |
| 2 | C1-Si2-C5-C6 48°; Si2-C5-C6-O7 65°; C5-C6-O7-H27 179°; C6-C8-O9-C10 -123°; C8-O9-C10-C11 -168° | 0.07 |
| 3 | C1-Si2-C5-C6 -166°; Si2-C5-C6-O7 -64°; C5-C6-O7-H27 178°; C6-C8-O9-C10 -132°; C8-O9-C10-C11 -165° | 1.54 |